**Calculated tautomers (gas phase, 298.15 K, ±0.014 to 0.03 eV)**

tautomer A	tautomer B	ΔH (A to B) (eV)	ΔG (A to B) (eV)	B at equilibrium (%)
CSCNC(O)=C=[N+]([O-])O	CSCNC(=O)C[N+](=O)[O-]	-2.612	-2.612	>99
CSCNC(=O)C=[N+]([O-])O	CSCNC(=O)C[N+](=O)[O-]	-0.253	-0.292	>99
CSCN=C(O)C[N+](=O)[O-]	CSCNC(=O)C[N+](=O)[O-]	-0.512	-0.534	>99
CSCNC(O)=C[N+](=O)[O-]	CSCNC(=O)C[N+](=O)[O-]	-0.373	-0.417	>99
CSCNC(O)=Cc1ccccc1	CSCNC(=O)Cc1ccccc1	-0.996	-1.002	>99
CSCN=C(O)Cc1ccccc1	CSCNC(=O)Cc1ccccc1	-0.566	-0.594	>99
C=C(O)NCSC	CSCNC(C)=O	-1.093	-1.122	>99
CSCN=C(C)O	CSCNC(C)=O	-0.535	-0.572	>99
C[Si](C)(C)CC(O)=NCC#N	C[Si](C)(C)CC(=O)NCC#N	-0.629	-0.632	>99
C[Si](C)(C)C=C(O)NCC#N	C[Si](C)(C)CC(=O)NCC#N	-0.982	-1.003	>99
C[Si](C)(C)C=C(O)NCC1CO1	C[Si](C)(C)CC(=O)NCC1CO1	-1.033	-1.049	>99
C[Si](C)(C)CC(O)=NCC1CO1	C[Si](C)(C)CC(=O)NCC1CO1	-0.561	-0.586	>99
C[Si](C)(C)CNC(O)=CBr	C[Si](C)(C)CNC(=O)CBr	-1.011	-1.019	>99
C[Si](C)(C)CN=C(O)CBr	C[Si](C)(C)CNC(=O)CBr	-0.587	-0.610	>99
C[Si](C)(C)CNC(O)=CCc1ccccc1	C[Si](C)(C)CNC(=O)CCc1ccccc1	-1.147	-1.124	>99
C[Si](C)(C)CN=C(O)CCc1ccccc1	C[Si](C)(C)CNC(=O)CCc1ccccc1	-0.608	-0.622	>99
C[Si](C)(C)CNC(O)=CF	C[Si](C)(C)CNC(=O)CF	-1.305	-1.306	>99
C[Si](C)(C)CN=C(O)CF	C[Si](C)(C)CNC(=O)CF	-0.627	-0.628	>99